# Deprotonation enthalpies of NC(=O)c1ncc(Cl)cn1, calculated (isolated molecules, 298.15 K, ±0.02 eV)

ion formed	atom	deprotonation enthalpy (eV)
[NH-]C(=O)c1ncc(Cl)cn1	N	15.534